## Enthalpies of isomers, calculated (isolated molecules, 298.15 K)

### C4H3F3S (±0.4 kcal/mol)

isomer                relative enthalpy (kcal/mol)
FC(F)(F)[C@@H]1C=C1S  0.0
FC(F)(F)C1=C[C@@H]1S  9.1

### C10H12BrN7O3S (±0.3 kcal/mol)

isomer                                        relative enthalpy (kcal/mol)
O=C(Nc1nnns1)c1ncnn1CO[C@@H]1CC[C@H](Br)CO1   0.0
O=C(Nc1nnns1)c1ncnn1CO[C@@H]1CC[C@@H](Br)CO1  0.7

### C6H11N (±0.17 kcal/mol)

isomer         relative enthalpy (kcal/mol)
C=CC/C(C)=N/C  0.0
C=CC/C(C)=N\C  0.2